Bond lengths and angles of CC(=O)Oc1cccc(C(=O)CC2CC2)c1 (computed, isolated molecules, atoms numbered as in the SMILES, hydrogens last)

bond	length (Å)
C1-C2	1.497
C2=O3	1.199
C2-O4	1.364
O4-C5	1.392
C5:C6	1.384
C6:C7	1.393
C7:C8	1.386
C8:C9	1.397
C9-C10	1.497
C10=O11	1.215
C10-C12	1.513
C12-C13	1.513
C13-C14	1.502
C14-C15	1.505
C9:C16	1.393
C16:C5	1.386
C15-C13	1.501

angle	value (degrees)
C1-C2-O3	126.2
C1-C2-O4	109.9
O3-C2-O4	123.9
C2-O4-C5	118.0
O4-C5-C6	117.2
O4-C5-C16	121.2
C6-C5-C16	121.5
C5-C6-C7	119.1
C6-C7-C8	120.3
C7-C8-C9	120.1
C8-C9-C10	118.6
C8-C9-C16	119.8
C10-C9-C16	121.6
C9-C10-O11	120.3